Bond strengths, computed (gas phase, 298.15 K, ±2 kJ/mol):

Oc1cnc(O)nn1:

bond: radicals formed | bond dissociation enthalpy (kJ/mol)
- O-H: [O]c1cnc(O)nn1 + [H] (hydrogen atom) | 398.9
- O-H: [O]c1ncc(O)nn1 + [H] (hydrogen atom) | 412.2
- C-H: Oc1[c]nc(O)nn1 + [H] (hydrogen atom) | 445.3
- C-O: [OH] (hydroxyl radical) + Oc1nc[c]nn1 | 479.6
- C-O: Oc1cn[c]nn1 + [OH] (hydroxyl radical) | 493.2

O=[N+]([O-])C1C=CC2=CC=CC21:

- C-N: O=[N+][O-] + [CH]1C=CC2=CC=CC12 | 175.0
- C-H: O=[N+]([O-])C1C=CC2=CC=C[C]21 + [H] (hydrogen atom) | 315.3
- C-H: O=[N+]([O-])[C]1C=CC2=CC=CC12 + [H] (hydrogen atom) | 328.7
- C-H: O=[N+]([O-])C1C=CC2=C[C]=CC21 + [H] (hydrogen atom) | 482.2
- C-H: O=[N+]([O-])C1C=[C]C2=CC=CC21 + [H] (hydrogen atom) | 482.7
- C-H: O=[N+]([O-])C1C=CC2=[C]C=CC21 + [H] (hydrogen atom) | 485.3
- C-H: O=[N+]([O-])C1[C]=CC2=CC=CC21 + [H] (hydrogen atom) | 485.6
- C-H: O=[N+]([O-])C1C=CC2=CC=[C]C21 + [H] (hydrogen atom) | 485.9